Computed positions (Å), a relaxed molecule. Atoms in no particular order

17
C5H8O3Si
H -0.776 -0.798 1.605
H -1.201 0.869 1.987
H -2.006 0.307 -0.322
H -1.629 -1.316 -3.119
O 1.203 -1.316 3.019
H -0.877 0.949 -3.397
C -0.951 0.504 -0.122
H -0.775 1.552 -0.381
C 0.850 0.573 1.582
H 0.704 -0.886 -3.631
C 1.682 -0.393 2.413
C -0.597 0.239 1.333
O 1.381 1.588 1.190
Si -0.491 -0.396 -2.930
C -0.103 -0.337 -1.051
O 0.827 -0.991 -0.610
H 2.756 -0.148 2.433

Bonds of each atom but hydrogen, with their lengths:
O5: C11 1.204
C7: H3 1.092, H8 1.094, C12 1.521, C15 1.513
C9: C11 1.522, C12 1.506, O13 1.211
C11: O5 1.204, C9 1.522, H17 1.102
C12: H1 1.087, H2 1.091, C7 1.521, C9 1.506
O13: C9 1.211
Si14: H4 1.476, H6 1.475, H10 1.470, C15 1.920
C15: C7 1.513, Si14 1.920, O16 1.219
O16: C15 1.219

Double bonds: O5=C11, C9=O13, C15=O16

SMILES: O=CC(=O)CCC(=O)[SiH3]

Atoms in the order of the SMILES: O5, C11, C9, O13, C12, C7, C15, O16, Si14